**Heats of reaction (calculated, isolated molecules, 298.15 K, ±3 kJ/mol)**

| reaction | type | reaction enthalpy (kJ/mol) | Gibbs energy of reaction (kJ/mol) |
| --- | --- | --- | --- |
| CN(C)c1ccc([N+](=O)[O-])nn1 + O[N+](=O)[O-] (nitric acid) = CN(C)c1cc([N+](=O)[O-])c([N+](=O)[O-])nn1 + O (water) | nitration of the aromatic ring with nitric acid | -76 | -71 |
| CN(C)c1ccc([N+](=O)[O-])nn1 + ClCl (chlorine) = CN(CCl)c1ccc([N+](=O)[O-])nn1 + Cl (hydrogen chloride) | chlorination of a saturated carbon | -129 | -124 |
| CS(=O)(=O)C(N)C(=O)NCC(N)=O + ClCl (chlorine) = CS(=O)(=O)C(N)(Cl)C(=O)NCC(N)=O + Cl (hydrogen chloride) | chlorination of a saturated carbon | -105 | -101 |
| CS(=O)(=O)C(N)C(=O)NCC(N)=O + O (water) = CS(=O)(=O)C(N)C(=O)NCC(=O)O + N (ammonia) | hydrolysis of the C(=O)-N bond | 6 | 7 |
| CC(=O)CC(=O)Nc1ccccc1 + C (methane) = CC (ethane) + O=CCC(=O)Nc1ccccc1 | exchange of groups with methane | 45 | 41 |
| CC(=O)CC(=O)Nc1ccccc1 + O[N+](=O)[O-] (nitric acid) = CC(=O)CC(=O)Nc1ccccc1[N+](=O)[O-] + O (water) | nitration of the aromatic ring with nitric acid | -116 | -108 |
| COc1cccc(CCF)c1 + O[N+](=O)[O-] (nitric acid) = COc1cc(CCF)ccc1[N+](=O)[O-] + O (water) | nitration of the aromatic ring with nitric acid | -105 | -98 |
| COc1cccc(CCF)c1 + ClCl (chlorine) = COc1cccc(CCF)c1Cl + Cl (hydrogen chloride) | chlorination of the aromatic ring | -117 | -113 |
| CC(=O)NC=NOC(=O)COC(C)=O + C (methane) = CC(=O)NC=NOC(C)=O + COC(C)=O (methyl acetate) | exchange of groups with methane | 26 | 6 |
| CC(=O)NC=NOC(=O)COC(C)=O + [H][H] (hydrogen) = CC(=O)NCNOC(=O)COC(C)=O | hydrogenation of the C=N bond | -61 | -25 |
| O=C1CC(S)CCN1S + ClCl (chlorine) = O=C1CC(S)C(Cl)CN1S + Cl (hydrogen chloride) | chlorination of a saturated carbon | -122 | -118 |
| O=C1CC(S)CCN1S + ClCl (chlorine) = O=C1C(Cl)C(S)CCN1S + Cl (hydrogen chloride) | chlorination of a saturated carbon | -112 | -107 |
| c1c[nH]c(-c2ccco2)c1 + O[N+](=O)[O-] (nitric acid) = O=[N+]([O-])c1coc(-c2ccc[nH]2)c1 + O (water) | nitration of the aromatic ring with nitric acid | -114 | -109 |
| c1c[nH]c(-c2ccco2)c1 + ClCl (chlorine) = Clc1ccoc1-c1ccc[nH]1 + Cl (hydrogen chloride) | chlorination of the aromatic ring | -113 | -110 |
| CN(C)c1c(O)ccc(OC(F)C=O)c1S + NO (hydroxylamine) = CN(C)c1c(O)ccc(OC(F)C=NO)c1S + O (water) | oxime formation | -65 | -58 |
| CN(C)c1c(O)ccc(OC(F)C=O)c1S + ClCl (chlorine) = CN(C)c1c(O)c(Cl)cc(OC(F)C=O)c1S + Cl (hydrogen chloride) | chlorination of the aromatic ring | -114 | -113 |
| C#CC(C)CCC=C + C (methane) = C#CC(C)CC + C=CC (propene) | exchange of groups with methane | 12 | 3 |
| C#CC(C)CCC=C + Cl (hydrogen chloride) = C#CC(C)CCC(C)Cl | addition of hydrogen chloride to the C=C bond | -75 | -30 |
| CC(=O)NCC=CCC(=O)O + Cl (hydrogen chloride) = CC(=O)NCC(Cl)CCC(=O)O | addition of hydrogen chloride to the C=C bond | -72 | -30 |
| CC(=O)NCC=CCC(=O)O + O (water) = CC(=O)O (acetic acid) + NCC=CCC(=O)O | hydrolysis of the C(=O)-N bond | 26 | 20 |
| CC(=O)c1cscc1Cc1ccccc1 + ClCl (chlorine) = CC(=O)c1c(Cc2ccccc2)csc1Cl + Cl (hydrogen chloride) | chlorination of the aromatic ring | -97 | -94 |
| CC(=O)c1cscc1Cc1ccccc1 + C#N (hydrogen cyanide) = CC(O)(C#N)c1cscc1Cc1ccccc1 | addition of hydrogen cyanide to the carbonyl group | -32 | 19 |